Conformers (calculated, isolated molecules, atoms numbered as in the SMILES, hydrogens last, ±0.004 eV):

COC(C)(OC)c1ccc([N+](=O)[O-])cc1

conformer: shape, relative energy (eV)
- 1: C1-O2-C3-C4 56°; O2-C3-O5-C6 -55°; O2-C3-C7-C8 164°; C9-C10-N11-O12 179°, 0.000
- 2: C1-O2-C3-C4 46°; O2-C3-O5-C6 57°; O2-C3-C7-C8 -7°; C9-C10-N11-O12 1°, 0.179

CC(C)CN(C=O)CC(F)F

- 1: C1-C2-C4-N5 -175°; C2-C4-N5-C6 -106°; C4-N5-C6-O7 -179°; C4-N5-C8-C9 99°; N5-C8-C9-F10 180°, 0.000
- 2: C1-C2-C4-N5 -62°; C2-C4-N5-C6 110°; C4-N5-C6-O7 177°; C4-N5-C8-C9 113°; N5-C8-C9-F10 179°, 0.010
- 3: C1-C2-C4-N5 -178°; C2-C4-N5-C6 87°; C4-N5-C6-O7 178°; C4-N5-C8-C9 -97°; N5-C8-C9-F10 63°, 0.043
- 4: C1-C2-C4-N5 -179°; C2-C4-N5-C6 -107°; C4-N5-C6-O7 175°; C4-N5-C8-C9 80°; N5-C8-C9-F10 -67°, 0.087
- 5: C1-C2-C4-N5 -175°; C2-C4-N5-C6 -103°; C4-N5-C6-O7 1°; C4-N5-C8-C9 83°; N5-C8-C9-F10 67°, 0.092

CCc1ncccc1-c1ccccc1

- 1: C1-C2-C3-N4 -70°; C7-C8-C9-C10 124°, 0.000
- 2: C1-C2-C3-N4 -86°; C7-C8-C9-C10 -112°, 0.012
- 3: C1-C2-C3-N4 91°; C7-C8-C9-C10 -71°, 0.013
- 4: C1-C2-C3-N4 -80°; C7-C8-C9-C10 -87°, 0.021

CS(=O)(=O)C/C=C/C(=O)CN

- 1: C1-S2-C5-C6 -68°; S2-C5-C6-C7 117°; C6-C7-C8-O9 179°; C7-C8-C10-N11 -180°; C8-C10-N11-H21 59°, 0.000
- 2: C1-S2-C5-C6 -63°; S2-C5-C6-C7 122°; C6-C7-C8-O9 4°; C7-C8-C10-N11 -180°; C8-C10-N11-H21 -54°, 0.023
- 3: C1-S2-C5-C6 57°; S2-C5-C6-C7 85°; C6-C7-C8-O9 1°; C7-C8-C10-N11 -178°; C8-C10-N11-H21 64°, 0.030
- 4: C1-S2-C5-C6 176°; S2-C5-C6-C7 104°; C6-C7-C8-O9 -6°; C7-C8-C10-N11 -178°; C8-C10-N11-H21 62°, 0.067
- 5: C1-S2-C5-C6 57°; S2-C5-C6-C7 -123°; C6-C7-C8-O9 175°; C7-C8-C10-N11 -68°; C8-C10-N11-H21 169°, 0.071